# Conformers (calculated, gas phase, atoms numbered as in the SMILES, hydrogens last, machine-learned potential, ±0.1 kcal/mol)

## CC(=O)Nc1nccnc1Cc1ccc2ncncc2c1

| conformer | shape | energy above the lowest (kcal/mol) |
| --- | --- | --- |
| 1 | C1-C2-N4-C5 177°; C2-N4-C5-N6 -132°; N9-C10-C11-C12 -129°; C10-C11-C12-C13 51° | 0.00 |
| 2 | C1-C2-N4-C5 -178°; C2-N4-C5-N6 133°; N9-C10-C11-C12 128°; C10-C11-C12-C13 133° | 0.56 |
| 3 | C1-C2-N4-C5 -175°; C2-N4-C5-N6 132°; N9-C10-C11-C12 128°; C10-C11-C12-C13 130° | 0.70 |
| 4 | C1-C2-N4-C5 -7°; C2-N4-C5-N6 -13°; N9-C10-C11-C12 -109°; C10-C11-C12-C13 56° | 1.42 |

## CC(C)c1ccc(/C=C/c2nc([Si](C)(C)C)ns2)nc1N

| conformer | shape | energy above the lowest (kcal/mol) |
| --- | --- | --- |
| 1 | C1-C2-C4-C5 -21°; C6-C7-C8-C9 178°; C8-C9-C10-N11 -3°; N11-C12-Si13-C14 174°; N19-C20-N21-H42 153° | 0.00 |
| 2 | C1-C2-C4-C5 -20°; C6-C7-C8-C9 178°; C8-C9-C10-N11 -3°; N11-C12-Si13-C14 6°; N19-C20-N21-H42 153° | 0.37 |
| 3 | C1-C2-C4-C5 -98°; C6-C7-C8-C9 -178°; C8-C9-C10-N11 -176°; N11-C12-Si13-C14 -139°; N19-C20-N21-H42 15° | 0.93 |
| 4 | C1-C2-C4-C5 -19°; C6-C7-C8-C9 -7°; C8-C9-C10-N11 177°; N11-C12-Si13-C14 -176°; N19-C20-N21-H42 152° | 1.55 |
| 5 | C1-C2-C4-C5 117°; C6-C7-C8-C9 -178°; C8-C9-C10-N11 1°; N11-C12-Si13-C14 74°; N19-C20-N21-H42 17° | 1.78 |

## CC(C)(C)C[C@@H](O)C[N+](=O)[O-]

| conformer | shape | energy above the lowest (kcal/mol) |
| --- | --- | --- |
| 1 | C1-C2-C5-C6 44°; C2-C5-C6-O7 60°; C5-C6-O7-H24 -179°; C5-C6-C8-N9 170°; C6-C8-N9-O10 24°; hydrogen bond O7-H···O10 2.07 Å | 0.00 |
| 2 | C1-C2-C5-C6 -61°; C2-C5-C6-O7 73°; C5-C6-O7-H24 72°; C5-C6-C8-N9 -53°; C6-C8-N9-O10 123°; hydrogen bond O7-H···O11 2.10 Å | 0.57 |
| 3 | C1-C2-C5-C6 175°; C2-C5-C6-O7 141°; C5-C6-O7-H24 -179°; C5-C6-C8-N9 170°; C6-C8-N9-O10 27°; hydrogen bond O7-H···O10 2.09 Å | 0.79 |
| 4 | C1-C2-C5-C6 -44°; C2-C5-C6-O7 170°; C5-C6-O7-H24 69°; C5-C6-C8-N9 -53°; C6-C8-N9-O10 -38°; hydrogen bond O7-H···O10 2.12 Å | 1.62 |
| 5 | C1-C2-C5-C6 178°; C2-C5-C6-O7 74°; C5-C6-O7-H24 35°; C5-C6-C8-N9 65°; C6-C8-N9-O10 -116° | 2.35 |

## CS[C@@H](O)CC(=O)C[SiH3]

| conformer | shape | energy above the lowest (kcal/mol) |
| --- | --- | --- |
| 1 | C1-S2-C3-O4 55°; S2-C3-O4-H14 81°; S2-C3-C5-C6 -64°; C3-C5-C6-O7 -55°; C5-C6-C8-Si9 77°; hydrogen bond O4-H···O7 1.95 Å | 0.00 |
| 2 | C1-S2-C3-O4 63°; S2-C3-O4-H14 -175°; S2-C3-C5-C6 178°; C3-C5-C6-O7 6°; C5-C6-C8-Si9 92°; hydrogen bond O4-H···O7 2.08 Å | 0.35 |
| 3 | C1-S2-C3-O4 57°; S2-C3-O4-H14 74°; S2-C3-C5-C6 -66°; C3-C5-C6-O7 -37°; C5-C6-C8-Si9 174°; hydrogen bond O4-H···O7 1.96 Å | 1.04 |
| 4 | C1-S2-C3-O4 -58°; S2-C3-O4-H14 -177°; S2-C3-C5-C6 175°; C3-C5-C6-O7 15°; C5-C6-C8-Si9 93°; hydrogen bond O4-H···O7 2.00 Å | 1.15 |
| 5 | C1-S2-C3-O4 -55°; S2-C3-O4-H14 -55°; S2-C3-C5-C6 71°; C3-C5-C6-O7 33°; C5-C6-C8-Si9 88° | 1.25 |